Geometry, calculated (gas phase, Å, at the energy minimum)

13
C4H5FN2S
H -1.31 -1.67 0.66
C 2.27 0.52 0.01
H 0.38 1.51 -0.57
C 0.87 0.63 -0.21
F 3.08 1.54 -0.25
C -2.01 0.11 -0.18
S 1.52 -1.65 0.67
C 0.29 -0.57 0.13
N 2.77 -0.58 0.46
N -1.03 -0.93 0.05
H -3.00 -0.34 -0.20
H -1.99 0.88 0.59
H -1.83 0.57 -1.15
SMILES: CNc1cc(F)ns1

41
C13H21N5O2
H -5.04 -1.21 0.42
H -2.26 -1.39 -2.65
C -2.02 0.45 0.25
C 1.58 -1.56 -0.89
H -0.81 1.26 -2.11
O 1.91 2.47 0.12
C 1.00 2.06 -0.56
N 2.98 -2.44 0.71
H -3.60 0.37 1.72
H 4.06 -3.18 3.01
C 1.52 -0.28 -0.27
H 5.06 -1.97 3.82
H 0.34 4.47 0.16
H -0.43 4.80 -1.42
H -3.01 0.17 -2.30
N 0.74 0.74 -0.85
H -4.68 0.28 -0.48
H 1.34 4.56 -1.30
C -2.62 -0.75 -1.84
H -1.08 -1.32 -0.50
H -4.36 -1.80 -1.74
C 2.96 -1.27 1.35
N 2.27 -2.57 -0.41
C 4.59 -2.24 2.88
H -1.22 0.67 0.97
H -0.04 -0.26 -2.51
C 0.37 4.27 -0.90
H 5.35 -2.40 2.12
N -3.65 -1.48 -1.10
H 1.04 -1.77 -1.80
C -0.40 0.35 -1.69
H 2.26 0.77 1.45
C -1.48 -0.38 -0.90
C 2.23 -0.15 0.90
C -4.24 -0.64 -0.06
O 0.12 2.88 -1.15
N 3.66 -1.20 2.52
C -3.17 -0.27 0.95
H -2.80 -1.18 1.42
H 3.90 -0.26 2.81
H -2.37 1.41 -0.14
SMILES: CNc1cc(N(C[C@H]2CCCNC2)C(=O)OC)cnn1

26
C9H11F3N2O
F -1.67 0.50 -2.97
H 0.38 1.51 3.19
C -0.44 -0.19 -1.08
C 1.85 -3.07 -0.40
C 0.41 -1.08 -0.42
F 0.02 -0.79 -3.32
C -0.84 1.00 -0.47
H 0.76 -2.30 -1.99
H -1.18 3.73 -0.07
H 2.06 -3.91 -1.06
H -1.49 1.67 -1.00
H -2.57 2.86 0.62
C -0.97 -0.51 -2.44
C 0.84 -0.74 0.87
O -0.74 2.45 1.50
H 1.17 0.03 3.34
C 0.45 0.44 1.49
N 0.92 0.80 2.74
N 0.78 -2.29 -0.98
C -0.40 1.32 0.81
H 1.55 -3.47 0.56
F -1.78 -1.58 -2.44
H -1.79 4.16 1.54
H 1.51 -1.40 1.41
H 2.77 -2.49 -0.27
C -1.62 3.35 0.85
SMILES: CNc1cc(N)c(OC)cc1C(F)(F)F

35
C13H14ClN3O4
C 0.67 2.05 2.28
H -1.31 -2.66 -1.88
O 0.25 -2.30 -3.18
H 0.07 -4.22 -0.51
C -0.52 -1.37 0.07
C -0.29 -1.18 -3.70
C -0.08 -0.17 0.82
H 1.48 -3.87 -1.54
C -0.57 2.52 4.83
H -0.55 3.53 4.41
H 0.44 2.26 5.15
C 0.98 0.61 0.37
H -1.59 -0.49 2.29
H 0.99 2.91 2.85
C 1.36 1.73 1.11
O -0.62 0.64 -4.89
C 0.29 -0.34 -4.58
H 1.51 0.35 -0.54
C -1.69 0.32 -4.15
C -0.77 0.14 1.98
H -1.22 2.54 5.70
N -1.57 -0.74 -3.42
N 2.46 2.50 0.72
H -2.54 0.97 -4.22
H 2.43 3.45 1.03
H 0.08 -4.72 -2.22
O 0.22 -1.59 -1.04
C 0.39 -3.95 -1.52
O -1.44 -2.09 0.39
H -1.61 0.82 4.26
C -0.22 -2.64 -1.90
C -0.39 1.26 2.73
N -1.12 1.59 3.86
Cl 1.81 -0.30 -5.32
H 2.68 2.43 -0.26
SMILES: CNc1cc(N)cc(C(=O)O[C@H](C)Oc2ncoc2Cl)c1

41
C15H20N4OS
C -2.21 -0.05 -3.53
H -1.44 -4.16 -1.05
H -0.60 1.21 -3.05
N -0.88 0.24 -3.07
H 3.46 -0.78 0.25
O -2.64 0.88 -0.00
C 1.41 -0.83 -0.38
C 0.97 -2.14 -0.20
C -0.09 -2.65 -0.94
H 0.13 -0.91 2.11
H 2.41 -1.63 2.25
H -0.27 -4.38 0.11
C -0.73 1.46 1.35
N -1.06 2.71 1.00
H -2.54 0.78 -4.16
C -0.25 3.69 1.38
H -2.58 1.84 0.05
C 0.43 1.20 2.09
C 1.19 2.31 2.42
H 0.46 2.30 -1.02
H 2.11 2.19 2.99
H -1.55 -2.23 -2.45
H 1.45 -2.77 0.54
H -1.17 -0.45 0.48
C -0.72 -1.84 -1.88
N 0.87 3.56 2.08
H -0.54 4.69 1.09
H -2.23 -0.95 -4.14
N -0.49 -3.97 -0.79
H 0.82 -0.26 3.59
C 2.51 -0.32 0.53
C -1.71 0.39 0.93
H -2.92 -0.16 -2.70
H 3.01 -0.03 2.59
H 2.63 0.75 0.36
H -2.22 0.02 1.82
S 1.39 1.61 -1.70
C 0.85 -0.19 2.50
C 2.25 -0.58 2.01
C -0.28 -0.54 -2.11
C 0.81 -0.03 -1.35
SMILES: CNc1cc(N)cc(CCCc2cncnc2CO)c1S

21
C6H10N4O
H 4.46 -0.01 -0.59
H -0.65 -0.76 3.17
C -0.86 -0.05 0.70
C -0.73 0.14 -0.68
N 0.44 0.14 -1.31
H -3.10 1.53 -0.31
C -3.12 0.64 -0.95
C 1.53 -0.05 -0.57
H -3.81 0.82 -1.77
H -1.83 -0.03 1.18
H 1.02 -0.88 3.24
H 2.46 -0.43 1.33
H -1.59 0.66 -2.39
H -3.52 -0.19 -0.36
C 1.53 -0.26 0.80
N 2.72 0.07 -1.30
O 3.79 -0.68 -0.73
N -1.83 0.30 -1.48
H 2.57 -0.29 -2.24
C 0.30 -0.26 1.44
N 0.23 -0.42 2.82
SMILES: CNc1cc(N)cc(NO)n1